Computed enthalpies of isomers of C18H23ClN2O3 (gas phase, 298.15 K, machine-learned potential, ±0.3 kcal/mol)

isomer: enthalpy above the lowest of these (kcal/mol)
CCO[C@H]1CCO[C@H]1OCc1cc(Cl)cc2ncc(N)c(CC)c12: 0.9
CCO[C@H]1CCO[C@@H]1OCc1cc(Cl)cc2ncc(N)c(CC)c12: 0.0